## Effects of one substituent (calculated, isolated molecules, 298.15 K, ±0.5 kcal/mol)

### Addition of hydrogen cyanide to the carbonyl group with C#N

substituent	molecule	product	reaction enthalpy (kcal/mol)
cyclopropyl	CC#CCC(=O)CC1CC1	CC#CCC(O)(C#N)CC1CC1	-13.2
dimethylamino	CC#CCC(=O)CN(C)C	CC#CCC(O)(C#N)CN(C)C	-14.5
hydroxymethyl	CC#CCC(=O)CCO	CC#CCC(O)(C#N)CCO	-10.6
amino	CC#CCC(=O)CN	CC#CCC(O)(C#N)CN	-13.6
methoxymethyl	CC#CCC(=O)CCOC	CC#CCC(O)(C#N)CCOC	-15.2
dihydroxyboryl	CC#CCC(=O)CB(O)O	CC#CCC(O)(C#N)CB(O)O	-8.9
H	CC#CCC(C)=O	CC#CCC(C)(O)C#N	-12.5

### Deprotonation enthalpy

substituent	molecule	product	deprotonation enthalpy (kcal/mol)
acetyl	CC(=O)CC(N)CCl	CC(=O)[CH-]C(N)CCl	356.4
methylsulfonyl	CS(=O)(=O)CC(N)CCl	CS(=O)(=O)[CH-]C(N)CCl	357.7
carbamoyl	NC(=O)CC(N)CCl	NC(=O)[CH-]C(N)CCl	363.6
formyl	NC(CCl)CC=O	NC([CH-]C=O)CCl	352.3
nitro	NC(CCl)C[N+](=O)[O-]	NC([CH-][N+](=O)[O-])CCl	346.2
carboxy	NC(CCl)CC(=O)O	NC([CH-]C(=O)O)CCl	358.2
methoxycarbonyl	COC(=O)CC(N)CCl	COC(=O)[CH-]C(N)CCl	362.9
cyano	N#CCC(N)CCl	N#C[CH-]C(N)CCl	361.8